**Conformers of N#CC/C=C\C=C\[N+](=O)[O-] (calculated, gas phase, atoms numbered as in the SMILES, hydrogens last, from a machine-learned potential, ±0.4 kJ/mol)**

| conformer | shape | relative energy (kJ/mol) |
| --- | --- | --- |
| 1 | C2-C3-C4-C5 121°; C4-C5-C6-C7 -180°; C6-C7-N8-O9 -179° | 0.0 |
| 2 | C2-C3-C4-C5 98°; C4-C5-C6-C7 -41°; C6-C7-N8-O9 180° | 10.3 |
| 3 | C2-C3-C4-C5 -142°; C4-C5-C6-C7 -40°; C6-C7-N8-O9 179° | 12.0 |